**Bond dissociation enthalpy by substituent, calculated (isolated molecules, 298.15 K, from a machine-learned potential, ±0.5 kcal/mol)**

| substituent | molecule | product | bond dissociation enthalpy (kcal/mol) |
| --- | --- | --- | --- |
| acetyl | CC(=O)C[SiH2]CCO | CC(=O)C[SiH]CCO + [H] | 92.7 |
| acetamido | CC(=O)NC[SiH2]CCO | CC(=O)NC[SiH]CCO + [H] | 93.1 |
| oxiranyl | OCC[SiH2]CC1CO1 | OCC[SiH]CC1CO1 + [H] | 93.3 |
| methylthio | CSC[SiH2]CCO | CSC[SiH]CCO + [H] | 93.3 |
| silyl | OCC[SiH2]C[SiH3] | OCC[SiH]C[SiH3] + [H] | 93.5 |
| phenyl | OCC[SiH2]Cc1ccccc1 | OCC[SiH]Cc1ccccc1 + [H] | 93.5 |
| H | C[SiH2]CCO | C[SiH]CCO + [H] | 93.6 |
| propynyl | CC#CC[SiH2]CCO | CC#CC[SiH]CCO + [H] | 93.6 |
| difluoromethyl | OCC[SiH2]CC(F)F | OCC[SiH]CC(F)F + [H] | 93.7 |